## Calculated conformers (gas phase, atoms numbered as in the SMILES, hydrogens last, machine-learned potential, ±0.1 kcal/mol)

### CC(=O)N[C@H]1C[C@@H](C(C)(C)C)C(=O)O1

{"conformer": "1", "shape": "C1-C2-N4-C5 169°; C2-N4-C5-C6 150°; C6-C7-C8-C9 -52°", "delta_e_kcal_per_mol": 0.00}
{"conformer": "2", "shape": "C1-C2-N4-C5 -14°; C2-N4-C5-C6 168°; C6-C7-C8-C9 69°", "delta_e_kcal_per_mol": 1.00}
{"conformer": "3", "shape": "C1-C2-N4-C5 174°; C2-N4-C5-C6 78°; C6-C7-C8-C9 -52°", "delta_e_kcal_per_mol": 1.13}
{"conformer": "4", "shape": "C1-C2-N4-C5 -167°; C2-N4-C5-C6 -59°; C6-C7-C8-C9 -169°", "delta_e_kcal_per_mol": 1.27}
{"conformer": "5", "shape": "C1-C2-N4-C5 172°; C2-N4-C5-C6 76°; C6-C7-C8-C9 -176°", "delta_e_kcal_per_mol": 1.81}

### CSN1CC[C@H](N)CC1=O

{"conformer": "1", "shape": "C1-S2-N3-C4 -96°; C5-C6-N7-H19 -176°", "delta_e_kcal_per_mol": 0.00}
{"conformer": "2", "shape": "C1-S2-N3-C4 111°; C5-C6-N7-H19 -175°", "delta_e_kcal_per_mol": 0.32}
{"conformer": "3", "shape": "C1-S2-N3-C4 111°; C5-C6-N7-H19 180°", "delta_e_kcal_per_mol": 0.77}
{"conformer": "4", "shape": "C1-S2-N3-C4 -100°; C5-C6-N7-H19 -175°", "delta_e_kcal_per_mol": 2.32}
{"conformer": "5", "shape": "C1-S2-N3-C4 95°; C5-C6-N7-H19 175°", "delta_e_kcal_per_mol": 2.57}

### C=CS(=O)(=O)CCOC(C)=O

{"conformer": "1", "shape": "C1-C2-S3-O4 -8°; C2-S3-C6-C7 -66°; S3-C6-C7-O8 -71°; C6-C7-O8-C9 112°; C7-O8-C9-C10 -169°", "delta_e_kcal_per_mol": 0.00}
{"conformer": "2", "shape": "C1-C2-S3-O4 1°; C2-S3-C6-C7 -72°; S3-C6-C7-O8 177°; C6-C7-O8-C9 -79°; C7-O8-C9-C10 180°", "delta_e_kcal_per_mol": 0.25}
{"conformer": "3", "shape": "C1-C2-S3-O4 6°; C2-S3-C6-C7 -71°; S3-C6-C7-O8 75°; C6-C7-O8-C9 -176°; C7-O8-C9-C10 178°", "delta_e_kcal_per_mol": 1.18}
{"conformer": "4", "shape": "C1-C2-S3-O4 -2°; C2-S3-C6-C7 -69°; S3-C6-C7-O8 -179°; C6-C7-O8-C9 -176°; C7-O8-C9-C10 -179°", "delta_e_kcal_per_mol": 1.38}
{"conformer": "5", "shape": "C1-C2-S3-O4 1°; C2-S3-C6-C7 72°; S3-C6-C7-O8 -169°; C6-C7-O8-C9 -78°; C7-O8-C9-C10 -179°", "delta_e_kcal_per_mol": 1.39}

### O[C@H](c1ccncn1)C1CCNCC1

{"conformer": "1", "shape": "H15-O1-C2-C3 7°; O1-C2-C3-C4 172°; O1-C2-C9-C10 -60°; C2 on C9 equatorial; hydrogen bond O1-H···N8 1.97 Å", "delta_e_kcal_per_mol": 0.00}
{"conformer": "2", "shape": "H15-O1-C2-C3 36°; O1-C2-C3-C4 142°; O1-C2-C9-C10 -56°; C2 on C9 equatorial; hydrogen bond O1-H···N8 2.14 Å", "delta_e_kcal_per_mol": 0.79}
{"conformer": "3", "shape": "H15-O1-C2-C3 -74°; O1-C2-C3-C4 -16°; O1-C2-C9-C10 -66°; C2 on C9 equatorial", "delta_e_kcal_per_mol": 1.86}
{"conformer": "4", "shape": "H15-O1-C2-C3 -66°; O1-C2-C3-C4 -28°; O1-C2-C9-C10 -173°; C2 on C9 equatorial", "delta_e_kcal_per_mol": 2.64}